**Calculated bonds broken and formed (gas phase, 298.15 K, bond dissociation enthalpies in kJ/mol, from a machine-learned potential, ±2 kJ/mol)**

Cc1cnc(C2CC2)cn1 + chlorine (ClCl) → Cc1cnc(C2CC2)c(Cl)n1 + hydrogen chloride (Cl); broken C-H in Cc1cnc(C2CC2)cn1 445.8, Cl-Cl in chlorine (ClCl) 242.0; formed C-Cl in Cc1cnc(C2CC2)c(Cl)n1 382.8, H-Cl in hydrogen chloride (Cl) 431.1; ΔH 687.8 - 813.9 = -126.1 kJ/mol

CC(CCl)CC(C)(C)C + hydrogen fluoride (F) → CC(F)CC(C)(C)C + chloromethane (CCl); broken C-C in CC(CCl)CC(C)(C)C 357.3, F-H in hydrogen fluoride (F) 570.3; formed C-F in CC(F)CC(C)(C)C 476.8, C-H in chloromethane (CCl) 414.8; ΔH 927.6 - 891.6 = 36.0 kJ/mol